## Conformers, calculated (gas phase, atoms numbered as in the SMILES, hydrogens last, ±0.1 kcal/mol)

### N[C@@]1(C(F)F)CS[C@@H](Cl)[C@H]1Br

{"conformer": "1", "shape": "H12-N1-C2-C3 -165°; N1-C2-C3-F4 -172°", "delta_e_kcal_per_mol": 0.00}
{"conformer": "2", "shape": "H12-N1-C2-C3 72°; N1-C2-C3-F4 -179°", "delta_e_kcal_per_mol": 1.15}
{"conformer": "3", "shape": "H12-N1-C2-C3 62°; N1-C2-C3-F4 174°", "delta_e_kcal_per_mol": 3.08}
{"conformer": "4", "shape": "H12-N1-C2-C3 -180°; N1-C2-C3-F4 -67°", "delta_e_kcal_per_mol": 3.38}
{"conformer": "5", "shape": "H12-N1-C2-C3 -58°; N1-C2-C3-F4 -52°", "delta_e_kcal_per_mol": 5.42}

### N[C@@]1(C(F)F)CS[C@H](Cl)[C@@H]1Br

{"conformer": "1", "shape": "H12-N1-C2-C3 -67°; N1-C2-C3-F4 -58°", "delta_e_kcal_per_mol": 0.00}
{"conformer": "2", "shape": "H12-N1-C2-C3 66°; N1-C2-C3-F4 -57°", "delta_e_kcal_per_mol": 1.01}
{"conformer": "3", "shape": "H12-N1-C2-C3 -30°; N1-C2-C3-F4 59°", "delta_e_kcal_per_mol": 1.96}
{"conformer": "4", "shape": "H12-N1-C2-C3 67°; N1-C2-C3-F4 47°", "delta_e_kcal_per_mol": 3.19}
{"conformer": "5", "shape": "H12-N1-C2-C3 179°; N1-C2-C3-F4 65°", "delta_e_kcal_per_mol": 3.62}

### N[C@@]1(C(F)F)CS[C@H](Cl)[C@H]1Br

{"conformer": "1", "shape": "H12-N1-C2-C3 62°; N1-C2-C3-F4 -178°", "delta_e_kcal_per_mol": 0.00}
{"conformer": "2", "shape": "H12-N1-C2-C3 -56°; N1-C2-C3-F4 -178°", "delta_e_kcal_per_mol": 1.95}
{"conformer": "3", "shape": "H12-N1-C2-C3 -56°; N1-C2-C3-F4 54°", "delta_e_kcal_per_mol": 2.12}
{"conformer": "4", "shape": "H12-N1-C2-C3 59°; N1-C2-C3-F4 -51°", "delta_e_kcal_per_mol": 3.05}
{"conformer": "5", "shape": "H12-N1-C2-C3 -167°; N1-C2-C3-F4 70°", "delta_e_kcal_per_mol": 3.47}

### N[C@@]1([C@@](O)(Cl)NCN2CC[C@@H]3CCCC[C@@H]3NC2)SCCC[C@H]1F

{"conformer": "1", "shape": "H25-N1-C2-C3 -173°; N1-C2-C3-O4 -180°; C2-C3-O4-H27 -162°; C2-C3-N6-C7 120°; C3-N6-C7-N8 64°; hydrogen bond O4-H···N8 1.78 Å", "delta_e_kcal_per_mol": 0.00}
{"conformer": "2", "shape": "H25-N1-C2-C3 -79°; N1-C2-C3-O4 -47°; C2-C3-O4-H27 36°; C2-C3-N6-C7 163°; C3-N6-C7-N8 64°; hydrogen bond O4-H···N1 2.02 Å", "delta_e_kcal_per_mol": 1.29}
{"conformer": "3", "shape": "H25-N1-C2-C3 165°; N1-C2-C3-O4 -56°; C2-C3-O4-H27 37°; C2-C3-N6-C7 176°; C3-N6-C7-N8 140°; hydrogen bond O4-H···N1 2.20 Å", "delta_e_kcal_per_mol": 1.35}
{"conformer": "4", "shape": "H25-N1-C2-C3 -178°; N1-C2-C3-O4 54°; C2-C3-O4-H27 -139°; C2-C3-N6-C7 173°; C3-N6-C7-N8 -72°; hydrogen bond O4-H···N8 1.74 Å", "delta_e_kcal_per_mol": 4.18}
{"conformer": "5", "shape": "H25-N1-C2-C3 72°; N1-C2-C3-O4 -177°; C2-C3-O4-H27 -169°; C2-C3-N6-C7 -64°; C3-N6-C7-N8 -159°", "delta_e_kcal_per_mol": 4.86}

### N[C@@]1([C@@](O)(Cl)NCN2CC[C@@H]3CCCC[C@H]3NC2)SCCC[C@@H]1F

{"conformer": "1", "shape": "H25-N1-C2-C3 -56°; N1-C2-C3-O4 62°; C2-C3-O4-H27 -148°; C2-C3-N6-C7 178°; C3-N6-C7-N8 -69°; N1 on C2 equatorial; C3 on C2 axial; F24 on C23 equatorial; C10 on C11 equatorial; N17 on C16 equatorial; hydrogen bond O4-H···N8 1.77 Å", "delta_e_kcal_per_mol": 0.00}
{"conformer": "2", "shape": "H25-N1-C2-C3 -59°; N1-C2-C3-O4 52°; C2-C3-O4-H27 -159°; C2-C3-N6-C7 117°; C3-N6-C7-N8 56°; N1 on C2 axial; C3 on C2 equatorial; F24 on C23 axial; C10 on C11 equatorial; N17 on C16 equatorial; hydrogen bond O4-H···N8 1.78 Å", "delta_e_kcal_per_mol": 2.78}
{"conformer": "3", "shape": "H25-N1-C2-C3 -57°; N1-C2-C3-O4 175°; C2-C3-O4-H27 -163°; C2-C3-N6-C7 126°; C3-N6-C7-N8 56°; N1 on C2 axial; C3 on C2 equatorial; F24 on C23 axial; C10 on C11 equatorial; N17 on C16 equatorial; hydrogen bond O4-H···N8 1.76 Å", "delta_e_kcal_per_mol": 3.42}
{"conformer": "4", "shape": "H25-N1-C2-C3 -38°; N1-C2-C3-O4 177°; C2-C3-O4-H27 44°; C2-C3-N6-C7 175°; C3-N6-C7-N8 175°; N1 on C2 axial; C3 on C2 equatorial; F24 on C23 axial; C10 on C11 equatorial; N17 on C16 equatorial; hydrogen bond N1-H···N6 2.23 Å", "delta_e_kcal_per_mol": 4.24}
{"conformer": "5", "shape": "H25-N1-C2-C3 -58°; N1-C2-C3-O4 67°; C2-C3-O4-H27 -147°; C2-C3-N6-C7 175°; C3-N6-C7-N8 -70°; hydrogen bond O4-H···N8 1.73 Å", "delta_e_kcal_per_mol": 5.00}

### N[C@@]1([C@@](O)(Cl)NCN2CC[C@H]3CCCC[C@@H]3NC2)SCCC[C@@H]1F

{"conformer": "1", "shape": "H25-N1-C2-C3 64°; N1-C2-C3-O4 -166°; C2-C3-O4-H27 -161°; C2-C3-N6-C7 -156°; C3-N6-C7-N8 -47°; hydrogen bond O4-H···N17 1.79 Å", "delta_e_kcal_per_mol": 0.00}
{"conformer": "2", "shape": "H25-N1-C2-C3 170°; N1-C2-C3-O4 -45°; C2-C3-O4-H27 36°; C2-C3-N6-C7 -68°; C3-N6-C7-N8 -176°; hydrogen bond O4-H···N1 1.97 Å", "delta_e_kcal_per_mol": 3.04}
{"conformer": "3", "shape": "H25-N1-C2-C3 -175°; N1-C2-C3-O4 -174°; C2-C3-O4-H27 -169°; C2-C3-N6-C7 -64°; C3-N6-C7-N8 -161°", "delta_e_kcal_per_mol": 3.98}
{"conformer": "4", "shape": "H25-N1-C2-C3 -65°; N1-C2-C3-O4 -64°; C2-C3-O4-H27 -83°; C2-C3-N6-C7 -175°; C3-N6-C7-N8 -140°", "delta_e_kcal_per_mol": 4.18}
{"conformer": "5", "shape": "H25-N1-C2-C3 -77°; N1-C2-C3-O4 -175°; C2-C3-O4-H27 -150°; C2-C3-N6-C7 -177°; C3-N6-C7-N8 -68°; hydrogen bond O4-H···N8 1.75 Å", "delta_e_kcal_per_mol": 4.89}